## Conformers, calculated (isolated molecules, atoms numbered as in the SMILES, hydrogens last, ±0.4 kJ/mol)

### CCOc1ncn(CO[C@H]2[C@H]3[C@H](O)CC[C@]3(C(N)=O)[C@@H]2C)n1

conformer: shape | relative energy (kJ/mol)
- 1: C1-C2-O3-C4 -78°; C2-O3-C4-N5 -8°; C6-N7-C8-O9 79°; N7-C8-O9-C10 58°; C8-O9-C10-C11 52°; hydrogen bond O13-H···N22 2.16 Å | 0.0
- 2: C1-C2-O3-C4 74°; C2-O3-C4-N5 13°; C6-N7-C8-O9 -77°; N7-C8-O9-C10 -75°; C8-O9-C10-C11 85° | 0.7
- 3: C1-C2-O3-C4 174°; C2-O3-C4-N5 -178°; C6-N7-C8-O9 -73°; N7-C8-O9-C10 -77°; C8-O9-C10-C11 83° | 7.4
- 4: C1-C2-O3-C4 -180°; C2-O3-C4-N5 -179°; C6-N7-C8-O9 -94°; N7-C8-O9-C10 58°; C8-O9-C10-C11 60° | 8.9
- 5: C1-C2-O3-C4 180°; C2-O3-C4-N5 -1°; C6-N7-C8-O9 -101°; N7-C8-O9-C10 55°; C8-O9-C10-C11 60° | 14.4

### CCOc1ncn(CO[C@H]2[C@H]3[C@@H](O)CC[C@]3(C(N)=O)[C@H]2C)n1

- 1: C1-C2-O3-C4 -180°; C2-O3-C4-N5 0°; C6-N7-C8-O9 -108°; N7-C8-O9-C10 46°; C8-O9-C10-C11 64°; hydrogen bond O13-H···O19 1.77 Å | 0.0
- 2: C1-C2-O3-C4 80°; C2-O3-C4-N5 -178°; C6-N7-C8-O9 -106°; N7-C8-O9-C10 46°; C8-O9-C10-C11 64°; hydrogen bond O13-H···O19 1.77 Å | 0.0
- 3: C1-C2-O3-C4 -78°; C2-O3-C4-N5 -8°; C6-N7-C8-O9 -108°; N7-C8-O9-C10 45°; C8-O9-C10-C11 63°; hydrogen bond O13-H···O19 1.76 Å | 0.9
- 4: C1-C2-O3-C4 179°; C2-O3-C4-N5 1°; C6-N7-C8-O9 90°; N7-C8-O9-C10 74°; C8-O9-C10-C11 69°; hydrogen bond O13-H···O19 1.76 Å | 5.0
- 5: C1-C2-O3-C4 179°; C2-O3-C4-N5 2°; C6-N7-C8-O9 83°; N7-C8-O9-C10 -177°; C8-O9-C10-C11 71°; hydrogen bond O13-H···O19 1.76 Å | 6.5

### CCOc1ncn(CO[C@H]2[C@H]3[C@@H](O)CC[C@]3(C(N)=O)[C@@H]2C)n1

- 1: C1-C2-O3-C4 80°; C2-O3-C4-N5 -177°; C6-N7-C8-O9 -107°; N7-C8-O9-C10 47°; C8-O9-C10-C11 63°; hydrogen bond O13-H···O19 1.77 Å | 0.0
- 2: C1-C2-O3-C4 -79°; C2-O3-C4-N5 -8°; C6-N7-C8-O9 -109°; N7-C8-O9-C10 45°; C8-O9-C10-C11 63°; hydrogen bond O13-H···O19 1.76 Å | 1.0
- 3: C1-C2-O3-C4 179°; C2-O3-C4-N5 -179°; C6-N7-C8-O9 81°; N7-C8-O9-C10 -175°; C8-O9-C10-C11 70°; hydrogen bond O13-H···O19 1.75 Å | 4.6
- 4: C1-C2-O3-C4 180°; C2-O3-C4-N5 -1°; C6-N7-C8-O9 81°; N7-C8-O9-C10 -175°; C8-O9-C10-C11 70°; hydrogen bond O13-H···O19 1.75 Å | 7.0
- 5: C1-C2-O3-C4 175°; C2-O3-C4-N5 7°; C6-N7-C8-O9 -97°; N7-C8-O9-C10 -70°; C8-O9-C10-C11 100°; hydrogen bond O13-H···O19 1.77 Å | 11.2

### CC(=O)c1nc(N)cc(CN)n1

- 1: C1-C2-C4-N5 -176°; N5-C6-N7-H16 -14°; C8-C9-C10-N11 -14°; C9-C10-N11-H21 165° | 0.0
- 2: C1-C2-C4-N5 -179°; N5-C6-N7-H16 13°; C8-C9-C10-N11 -127°; C9-C10-N11-H21 62° | 0.7
- 3: C1-C2-C4-N5 -4°; N5-C6-N7-H16 161°; C8-C9-C10-N11 -14°; C9-C10-N11-H21 -77° | 2.1
- 4: C1-C2-C4-N5 -2°; N5-C6-N7-H16 -161°; C8-C9-C10-N11 -178°; C9-C10-N11-H21 -56° | 4.7